Calculated enthalpies of homolysis of CC#CC(CS)N=O (isolated molecules, 298.15 K, some bonds left out, ±0.5 kcal/mol):

bond  radicals formed         enthalpy of homolysis (kcal/mol)
C-C   [CH3] + [C]#CC(CS)N=O   127.1
C-C   [C]#CC + O=N[CH]CS      92.0
C-C   CC#C[CH]N=O + [CH2]S    50.6
C-N   CC#C[CH]CS + [N]=O      26.0
C-H   [CH2]C#CC(CS)N=O + [H]  90.9
C-H   CC#C[C](CS)N=O + [H]    66.4
C-H   CC#CC([CH]S)N=O + [H]   90.4
S-H   CC#CC(C[S])N=O + [H]    86.9